Effects of one substituent (calculated, isolated molecules, 298.15 K, ±2 kJ/mol)

**Addition of methanol to the carbonyl group with CO**

substituent,molecule,product,reaction enthalpy (kJ/mol)
cyano,CSCC(=O)CC#N,COC(O)(CC#N)CSC,-54
H,CSCC(C)=O,COC(C)(O)CSC,-44
phenyl,CSCC(=O)Cc1ccccc1,COC(O)(CSC)Cc1ccccc1,-44
dimethylamino,CSCC(=O)CN(C)C,COC(O)(CSC)CN(C)C,-38
nitroamino,CSCC(=O)CN[N+](=O)[O-],COC(O)(CN[N+](=O)[O-])CSC,-39

**Bond dissociation enthalpy**

substituent,molecule,product,bond dissociation enthalpy (kJ/mol)
acetoxy,CSCC(C)COC(C)=O,C[CH]CSC + [CH2]OC(C)=O,364
carbamoyl,CSCC(C)CC(N)=O,C[CH]CSC + [CH2]C(N)=O,356
fluoro,CSCC(C)CF,C[CH]CSC + [CH2]F,374
aminomethyl,CSCC(C)CCN,C[CH]CSC + [CH2]CN,361
H,CSCC(C)C,C[CH]CSC + [CH3],364

**Deprotonation enthalpy**

substituent,molecule,product,deprotonation enthalpy (kJ/mol)
mercapto,CS(=O)(=O)CCc1cccc(S)c1,CS(=O)(=O)[CH-]Cc1cccc(S)c1,1520
acetamido,CC(=O)Nc1cccc(CCS(C)(=O)=O)c1,CC(=O)Nc1cccc(C[CH-]S(C)(=O)=O)c1,1518
methoxy,COc1cccc(CCS(C)(=O)=O)c1,COc1cccc(C[CH-]S(C)(=O)=O)c1,1527
isopropyl,CC(C)c1cccc(CCS(C)(=O)=O)c1,CC(C)c1cccc(C[CH-]S(C)(=O)=O)c1,1530
methoxycarbonyl,COC(=O)c1cccc(CCS(C)(=O)=O)c1,COC(=O)c1cccc(C[CH-]S(C)(=O)=O)c1,1514